Reaction energies, computed (gas phase, 298.15 K, machine-learned potential, ±0.6 kcal/mol)

reaction: type | ΔH (kcal/mol) | Gibbs energy of reaction (kcal/mol)
CSC1CCC(SC)C1 + ClCl (chlorine) = CSC1CCC(Cl)(SC)C1 + Cl (hydrogen chloride): chlorination of a saturated carbon | -31.9 | -31.0
COCC1C(=O)NC(=O)C1C(=O)OC + ClCl (chlorine) = COC(=O)C1C(=O)NC(=O)C1COCCl + Cl (hydrogen chloride): chlorination of a saturated carbon | -30.1 | -28.7
FC1CCCNCC1 + ClCl (chlorine) = FC1CCNCC(Cl)C1 + Cl (hydrogen chloride): chlorination of a saturated carbon | -31.3 | -30.8